Conformers, calculated (gas phase, atoms numbered as in the SMILES, hydrogens last, machine-learned potential, ±0.4 kJ/mol)

**CC[C@@H]1[C@H](O)C[C@H](NC(=O)c2nnno2)C[C@@]1(S)[C@@H](C)COC**

| conformer | shape | relative energy (kJ/mol) |
| --- | --- | --- |
| 1 | C1-C2-C3-C4 -122°; C3-C4-O5-H31 68°; C6-C7-N8-C9 117°; C7-N8-C9-O10 171°; N8-C9-C11-N12 -48°; C2 on C3 axial; O5 on C4 equatorial; N8 on C7 equatorial; S18 on C17 equatorial; C19 on C17 axial | 0.00 |
| 2 | C1-C2-C3-C4 -60°; C3-C4-O5-H31 62°; C6-C7-N8-C9 158°; C7-N8-C9-O10 -2°; N8-C9-C11-N12 -2° | 1.26 |
| 3 | C1-C2-C3-C4 -124°; C3-C4-O5-H31 66°; C6-C7-N8-C9 117°; C7-N8-C9-O10 170°; N8-C9-C11-N12 -45°; C2 on C3 axial; O5 on C4 equatorial; N8 on C7 equatorial; S18 on C17 equatorial; C19 on C17 axial | 1.33 |
| 4 | C1-C2-C3-C4 -82°; C3-C4-O5-H31 -16°; C6-C7-N8-C9 159°; C7-N8-C9-O10 -3°; N8-C9-C11-N12 -2° | 5.77 |
| 5 | C1-C2-C3-C4 -134°; C3-C4-O5-H31 -67°; C6-C7-N8-C9 161°; C7-N8-C9-O10 -2°; N8-C9-C11-N12 -3° | 8.63 |

**CC[C@@H]1[C@@H](OC)CC[C@@]1(S)C(F)(F)F**

| conformer | shape | relative energy (kJ/mol) |
| --- | --- | --- |
| 1 | C1-C2-C3-C4 -62°; C3-C4-O5-C6 -163°; C8-C9-S10-H29 53°; C8-C9-C11-F12 57° | 0.00 |
| 2 | C1-C2-C3-C4 -71°; C3-C4-O5-C6 -76°; C8-C9-S10-H29 55°; C8-C9-C11-F12 -63° | 2.97 |
| 3 | C1-C2-C3-C4 -70°; C3-C4-O5-C6 -76°; C8-C9-S10-H29 -174°; C8-C9-C11-F12 -180° | 5.07 |
| 4 | C1-C2-C3-C4 -166°; C3-C4-O5-C6 -171°; C8-C9-S10-H29 52°; C8-C9-C11-F12 -65° | 5.18 |
| 5 | C1-C2-C3-C4 -163°; C3-C4-O5-C6 -165°; C8-C9-S10-H29 53°; C8-C9-C11-F12 -54° | 8.92 |

**CC[C@@H]1[C@H](OC)CC[C@]1(S)C(F)(F)F**

| conformer | shape | relative energy (kJ/mol) |
| --- | --- | --- |
| 1 | C1-C2-C3-C4 -58°; C3-C4-O5-C6 167°; C8-C9-S10-H29 167°; C8-C9-C11-F12 175° | 0.00 |
| 2 | C1-C2-C3-C4 -64°; C3-C4-O5-C6 169°; C8-C9-S10-H29 178°; C8-C9-C11-F12 176° | 4.24 |
| 3 | C1-C2-C3-C4 -64°; C3-C4-O5-C6 168°; C8-C9-S10-H29 -61°; C8-C9-C11-F12 -56° | 5.15 |
| 4 | C1-C2-C3-C4 -153°; C3-C4-O5-C6 72°; C8-C9-S10-H29 -56°; C8-C9-C11-F12 64° | 9.99 |
| 5 | C1-C2-C3-C4 -66°; C3-C4-O5-C6 170°; C8-C9-S10-H29 43°; C8-C9-C11-F12 53° | 12.47 |

**CC[C@@H]1[C@@H](Oc2ccccc2F)CCC[C@@H]1C(=O)O**

| conformer | shape | relative energy (kJ/mol) |
| --- | --- | --- |
| 1 | C1-C2-C3-C4 -178°; C3-C4-O5-C6 -158°; C4-O5-C6-C7 3°; C15-C16-C17-O18 -85°; C16-C17-O19-H38 -177°; C2 on C3 equatorial; O5 on C4 equatorial; C17 on C16 axial | 0.00 |
| 2 | C1-C2-C3-C4 -177°; C3-C4-O5-C6 -163°; C4-O5-C6-C7 65°; C15-C16-C17-O18 -94°; C16-C17-O19-H38 -177°; C2 on C3 equatorial; O5 on C4 equatorial; C17 on C16 axial | 3.97 |
| 3 | C1-C2-C3-C4 -170°; C3-C4-O5-C6 83°; C4-O5-C6-C7 94°; C15-C16-C17-O18 -72°; C16-C17-O19-H38 -178°; C2 on C3 equatorial; O5 on C4 equatorial; C17 on C16 axial | 14.84 |
| 4 | C1-C2-C3-C4 46°; C3-C4-O5-C6 -153°; C4-O5-C6-C7 173°; C15-C16-C17-O18 122°; C16-C17-O19-H38 180°; C2 on C3 equatorial; O5 on C4 equatorial; C17 on C16 axial | 21.65 |
| 5 | C1-C2-C3-C4 46°; C3-C4-O5-C6 83°; C4-O5-C6-C7 -85°; C15-C16-C17-O18 -59°; C16-C17-O19-H38 -179°; C2 on C3 equatorial; O5 on C4 equatorial; C17 on C16 axial | 22.89 |

**CC[C@@H]1[C@H](Oc2ccccc2F)CCC[C@H]1C(=O)O**

| conformer | shape | relative energy (kJ/mol) |
| --- | --- | --- |
| 1 | C1-C2-C3-C4 -57°; C3-C4-O5-C6 163°; C4-O5-C6-C7 -9°; C15-C16-C17-O18 -108°; C16-C17-O19-H38 -178°; C2 on C3 equatorial; O5 on C4 axial; C17 on C16 equatorial | 0.00 |
| 2 | C1-C2-C3-C4 -59°; C3-C4-O5-C6 113°; C4-O5-C6-C7 -130°; C15-C16-C17-O18 81°; C16-C17-O19-H38 176°; C2 on C3 equatorial; O5 on C4 axial; C17 on C16 equatorial | 0.87 |
| 3 | C1-C2-C3-C4 84°; C3-C4-O5-C6 163°; C4-O5-C6-C7 -8°; C15-C16-C17-O18 86°; C16-C17-O19-H38 177°; C2 on C3 equatorial; O5 on C4 axial; C17 on C16 equatorial | 3.83 |
| 4 | C1-C2-C3-C4 -163°; C3-C4-O5-C6 160°; C4-O5-C6-C7 -4°; C15-C16-C17-O18 -1°; C16-C17-O19-H38 178°; C2 on C3 axial; O5 on C4 equatorial; C17 on C16 axial | 8.41 |
| 5 | C1-C2-C3-C4 -164°; C3-C4-O5-C6 159°; C4-O5-C6-C7 -5°; C15-C16-C17-O18 124°; C16-C17-O19-H38 -179°; C2 on C3 axial; O5 on C4 equatorial; C17 on C16 axial | 8.43 |

**CC[C@H]1[C@@H](C(=O)O)CCC[C@H]1Oc1ccccc1F**

| conformer | shape | relative energy (kJ/mol) |
| --- | --- | --- |
| 1 | C1-C2-C3-C4 99°; C3-C4-C5-O6 105°; C4-C5-O7-H27 178°; C10-C11-O12-C13 170°; C11-O12-C13-C14 -136°; C2 on C3 axial; C5 on C4 equatorial; O12 on C11 equatorial | 0.00 |
| 2 | C1-C2-C3-C4 95°; C3-C4-C5-O6 105°; C4-C5-O7-H27 178°; C10-C11-O12-C13 -174°; C11-O12-C13-C14 -120°; C2 on C3 axial; C5 on C4 equatorial; O12 on C11 equatorial | 0.37 |
| 3 | C1-C2-C3-C4 155°; C3-C4-C5-O6 -47°; C4-C5-O7-H27 179°; C10-C11-O12-C13 -162°; C11-O12-C13-C14 8°; C2 on C3 axial; C5 on C4 equatorial; O12 on C11 equatorial | 3.68 |
| 4 | C1-C2-C3-C4 94°; C3-C4-C5-O6 106°; C4-C5-O7-H27 179°; C10-C11-O12-C13 -49°; C11-O12-C13-C14 136°; C2 on C3 axial; C5 on C4 equatorial; O12 on C11 equatorial | 5.02 |
| 5 | C1-C2-C3-C4 -59°; C3-C4-C5-O6 112°; C4-C5-O7-H27 178°; C10-C11-O12-C13 -164°; C11-O12-C13-C14 12°; C2 on C3 axial; C5 on C4 equatorial; O12 on C11 equatorial | 12.61 |